Geometry and vibrations (calculated, gas phase, Å, at the energy minimum)

**CS[C@@H](N)C(=O)NCP(C)C, C6H15N2OPS**

Frequencies (harmonic, cm-1): 30, 44, 56, 75, 94, 137, 169, 173, 194, 198, 215, 252, 259, 293, 305, 358, 378, 443, 498, 527, 601, 679, 716, 722, 735, 742, 780, 808, 834, 875, 896, 909, 964, 983, 991, 998, 1071, 1142, 1209, 1243, 1270, 1291, 1303, 1318, 1335, 1349, 1365, 1456, 1462, 1468, 1470, 1476, 1480, 1498, 1568, 1620, 1733, 2984, 3026, 3031, 3043, 3050, 3108, 3114, 3122, 3126, 3126, 3142, 3161, 3504, 3585, 3616
Zero-point energy: 135.5 kcal/mol
Entropy at 298.15 K (vibrations below 60 cm^-1 counted as 60): 513.1 J/(mol K)
Rotational constants (GHz): 1.658, 0.386, 0.355

26
CS[C@@H](N)C(=O)NCP(C)C C6H15N2OPS
H -1.00 2.18 0.91
H -2.54 1.51 0.37
S 3.27 -0.31 -0.45
H 1.18 1.28 -2.86
C -0.94 -0.86 0.79
H -0.89 -1.90 1.12
H -1.62 -0.80 -0.06
H 2.07 1.68 -0.46
N 0.37 -0.44 0.33
N 2.09 1.02 -2.49
C -3.23 -0.53 2.32
H 3.80 -2.43 -1.34
H 1.19 -0.64 0.87
C 1.96 0.78 -1.08
P -1.54 0.19 2.19
C 2.98 -1.74 -1.51
H -2.44 2.42 1.90
H -3.17 -1.54 2.71
H -3.82 0.07 3.01
O -0.38 0.56 -1.57
C 0.53 0.27 -0.81
H 2.76 1.74 -2.68
C -1.92 1.71 1.25
H 2.97 -1.42 -2.54
H -3.73 -0.56 1.35
H 2.04 -2.23 -1.25

**[N-]=[N+]=NC(=O)CCO, C3H5N3O2**

Frequencies (harmonic, cm-1): 47, 106, 126, 182, 257, 326, 462, 509, 516, 559, 602, 710, 878, 898, 978, 1072, 1098, 1111, 1208, 1227, 1266, 1397, 1405, 1435, 1452, 1513, 1753, 2214, 3032, 3054, 3101, 3114, 3809
Zero-point energy: 59.2 kcal/mol
Entropy at 298.15 K (vibrations below 60 cm^-1 counted as 60): 370.5 J/(mol K)
Rotational constants (GHz): 6.745, 1.059, 0.956

13
[N-]=[N+]=NC(=O)CCO C3H5N3O2
H -0.29 -0.92 1.38
N -1.03 3.84 0.44
H 1.23 -1.20 -1.26
H 1.35 -0.37 1.11
C 0.40 -0.55 0.61
N -0.14 1.75 1.13
H 0.95 -2.50 -0.10
H -1.02 -1.11 -1.53
C -0.14 0.76 0.11
O -0.53 0.96 -1.02
N -0.61 2.83 0.72
O -0.71 -1.91 -1.08
C 0.54 -1.57 -0.50

**COc1ccc([C@@H]2O[C@@H]2F)cc1, C9H9FO2**

Frequencies (harmonic, cm-1): 47, 66, 111, 143, 189, 257, 279, 327, 357, 423, 460, 506, 523, 565, 624, 642, 732, 755, 816, 828, 842, 860, 931, 959, 977, 1032, 1080, 1082, 1130, 1152, 1172, 1183, 1196, 1213, 1231, 1288, 1293, 1337, 1348, 1385, 1440, 1480, 1486, 1507, 1518, 1562, 1632, 1667, 3024, 3093, 3139, 3160, 3174, 3176, 3208, 3209, 3225
Zero-point energy: 103.0 kcal/mol
Entropy at 298.15 K (vibrations below 60 cm^-1 counted as 60): 423.6 J/(mol K)
Rotational constants (GHz): 2.485, 0.474, 0.432

21
COc1ccc([C@@H]2O[C@@H]2F)cc1 C9H9FO2
H 0.45 -3.69 -0.48
C -0.15 1.28 0.05
F -0.62 2.18 -2.68
C 0.40 -3.67 0.61
C 0.93 1.06 0.91
H 2.15 -0.40 1.91
H -0.20 3.43 0.39
O -1.84 2.90 -0.86
C 0.62 -1.32 0.74
H -1.02 -1.95 -0.50
H -0.58 4.08 -2.07
H -0.64 -3.68 0.92
H -1.69 0.34 -1.10
C -0.84 0.18 -0.45
H 0.91 -4.53 1.01
H 1.47 1.91 1.32
C -0.75 3.08 -1.69
C -0.51 2.67 -0.31
O 1.08 -2.54 1.13
C -0.47 -1.12 -0.11
C 1.32 -0.22 1.25